Computed proton affinities (gas phase, 298.15 K, from a machine-learned potential, ±1.8 kJ/mol):

CSCc1ncsn1

ion formed	atom	proton affinity (kJ/mol)
CSCc1nsc[nH+]1	N	889.4
CSCc1ncs[nH+]1	N	871.9
C[SH+]Cc1ncsn1	S	847.2

N#CC(CN)CS

ion formed	atom	proton affinity (kJ/mol)
N#CC(C[NH3+])CS	N	898.8
[NH+]#CC(CN)CS	N	807.2
N#CC(CN)C[SH2+]	S	782.2

C=CC(C(N)=O)S(C)=O

ion formed	atom	proton affinity (kJ/mol)
C=CC(C(N)=O)S(C)=[OH+]	O	904.4
C=CC(C(N)=[OH+])S(C)=O	O	899.6

OCCC(=S)Br

ion formed	atom	proton affinity (kJ/mol)
OCCC(=[SH+])Br	S	826.2
[OH2+]CCC(=S)Br	O	814.3

CS(=O)C=CCl

ion formed	atom	proton affinity (kJ/mol)
CS(=[OH+])C=CCl	O	873.3

N=C(S)CCN

ion formed	atom	proton affinity (kJ/mol)
NCCC(=[NH2+])S	N	967.9
N=C(S)CC[NH3+]	N	961.3

N#Cn1nnnc1F

ion formed	atom	proton affinity (kJ/mol)
N#Cn1n[nH+]nc1F	N	744.7
N#Cn1nn[nH+]c1F	N	742.8
[NH+]#Cn1nnnc1F	N	691.1
N#Cn1[nH+]nnc1F	N	684.2